Computed tautomeric equilibria (gas phase, 298.15 K, machine-learned potential, ±1.5 kJ/mol):

| tautomer A | tautomer B | ΔH (A to B) (kJ/mol) | ΔG (A to B) (kJ/mol) | B at equilibrium (%) |
| --- | --- | --- | --- | --- |
| CC(O)[N+](=O)[O-] | CC(O)=[N+]([O-])O | 35.3 | 33.9 | <1 |
| COc1cnsc1NN | COC1C=NSC1=NN | 28.0 | 28.4 | <1 |
| COc1cnsc1NN | COc1c[nH]sc1=NN | 41.5 | 42.7 | <1 |
| COC(=O)CSCCO | COC(O)=CSCCO | 86.1 | 87.4 | <1 |
| C=C(C)NC(N)=O | C=C(C)N=C(N)O | 50.3 | 50.8 | <1 |
| C=C(C)NC(N)=O | CC(C)=NC(=N)O | 50.0 | 47.0 | <1 |
| C=C(C)NC(N)=O | C=C(C)NC(=N)O | 67.2 | 66.4 | <1 |
| C=C(C)NC(N)=O | CC(C)=NC(N)=O | -10.2 | -13.9 | >99 |
| NCc1cc(O)[nH]n1 | NCc1cc(=O)[nH][nH]1 | 4.3 | 7.2 | 5 |
| NCc1cc(O)[nH]n1 | NCC1=NN=C(O)C1 | 42.0 | 43.0 | <1 |
| NCc1cc(O)[nH]n1 | NCC1=NNC(=O)C1 | -15.9 | -16.4 | >99 |
| NCc1cc(O)[nH]n1 | NCc1cc(O)n[nH]1 | -20.1 | -17.8 | >99 |
| Nc1cc[nH]c(=O)n1 | Nc1ccnc(=O)[nH]1 | 30.7 | 30.8 | <1 |
| Nc1cc[nH]c(=O)n1 | Nc1ccnc(O)n1 | -2.1 | -0.5 | 55 |
| Nc1cc[nH]c(=O)n1 | N=c1ccnc(O)[nH]1 | 49.3 | 51.2 | <1 |
| Nc1cc[nH]c(=O)n1 | N=c1cc[nH]c(=O)[nH]1 | 3.5 | 4.4 | 15 |
| C=Cc1nc(F)c[nH]1 | C=Cc1ncc(F)[nH]1 | 18.8 | 18.0 | <1 |
| C=Cc1nc(F)c[nH]1 | CC=C1N=CC(F)=N1 | 25.7 | 25.3 | <1 |
| COCNC(=O)C(N)N | COCNC(O)C(=N)N | 51.2 | 53.4 | <1 |
| COCNC(=O)C(N)N | COCN=C(O)C(N)N | 64.5 | 65.4 | <1 |
| COCNC(=O)C(N)N | COCNC(O)=C(N)N | 103.7 | 103.5 | <1 |
| c1nn[nH]c1C1CO1 | c1[nH]nnc1C1CO1 | -1.3 | -1.9 | 68 |
| c1nn[nH]c1C1CO1 | c1n[nH]nc1C1CO1 | -14.9 | -15.3 | >99 |
| COC=CCNC(C)=O | C=C(O)NCC=COC | 105.9 | 109.8 | <1 |
| COC=CCNC(C)=O | COC=CCN=C(C)O | 53.1 | 57.5 | <1 |
| O=C(O)CCC(=O)CO | O=CC(O)CC=C(O)O | 110.4 | 113.9 | <1 |
| O=C(O)CCC(=O)CO | O=CC(O)CCC(=O)O | 18.1 | 18.4 | <1 |
| O=C(O)CCC(=O)CO | O=C(O)CC=C(O)CO | 47.6 | 49.6 | <1 |
| O=C(O)CCC(=O)CO | OCC(O)=CC=C(O)O | 139.6 | 139.3 | <1 |
| O=c1cc(F)cc[nH]1 | Oc1cc(F)ccn1 | -2.3 | -1.6 | 66 |